**Proton affinities (calculated, isolated molecules, 298.15 K, ±0.5 kcal/mol)**

O=C(Nc1cnc(F)cc1C=NO)C12CCNCC1COCC2

ion formed: atom | proton affinity (kcal/mol)
O=C(Nc1cnc(F)cc1C=NO)C12CC[NH2+]CC1COCC2: N | 229.2
O=C(Nc1c[nH+]c(F)cc1C=NO)C12CCNCC1COCC2: N | 218.5
O=C(Nc1cnc(F)cc1C=[NH+]O)C12CCNCC1COCC2: N | 209.8

O=CCSSCc1cccs1

[OH+]=CCSSCc1cccs1: O | 202.8
O=CCS[SH+]Cc1cccs1: S | 197.7
O=CC[SH+]SCc1cccs1: S | 195.8

C=CC1CCN(C=C)CC1

C=CC1CC[NH+](C=C)CC1: N | 224.2

N#Cc1c[nH]c2cc(S)ccc12

[NH+]#Cc1c[nH]c2cc(S)ccc12: N | 202.2
N#Cc1c[nH]c2cc([SH2+])ccc12: S | 188.8

NC(=O)C1CN(Br)CCO1

NC(=O)C1C[NH+](Br)CCO1: N | 218.6

OC(Br)C(O)Cc1ccc(F)cc1

OC(Br)C([OH2+])Cc1ccc(F)cc1: O | 191.1
OC(Cc1ccc(F)cc1)C([OH2+])Br: O | 184.0